**Electron affinities of radicals, calculated (isolated molecules, 298.15 K, from a machine-learned potential, ±0.019 eV)**

radical: anion; electron affinity (eV)
- NCCOP([O])(=O)O: NCCOP(=O)([O-])O; 4.217
- [NH]C(=O)CF: [NH-]C(=O)CF; 3.124
- NC(=O)[CH]F: NC(=O)[CH-]F; 1.433
- CSC[N]CF: CSC[N-]CF; 2.025
- NC[N]C(=O)NC(F)F: NC[N-]C(=O)NC(F)F; 3.188
- NCNC(=O)[N]C(F)F: NCNC(=O)[N-]C(F)F; 3.569